Computed reaction thermochemistry (gas phase, 298.15 K, ±0.6 kcal/mol)

reaction: type; heat of reaction (kcal/mol); ΔG (kcal/mol); log10 K
Cc1cc(OCCl)n[nH]1 + hydrogen chloride, Cl ⇌ COc1cc(C)[nH]n1 + chlorine, ClCl: reverse of the chlorination of a saturated carbon; 29.7; 29.1; -21.3
COc1n[nH]c(C)c1Cl + hydrogen chloride, Cl ⇌ COc1cc(C)[nH]n1 + chlorine, ClCl: reverse of the chlorination of the aromatic ring; 26.0; 25.7; -18.8
COc1cc(CCl)[nH]n1 + hydrogen chloride, Cl ⇌ COc1cc(C)[nH]n1 + chlorine, ClCl: reverse of the chlorination of a saturated carbon; 26.0; 25.0; -18.3
COc1n[nH]c(C)c1[N+](=O)[O-] + water, O ⇌ COc1cc(C)[nH]n1 + nitric acid, O[N+](=O)[O-]: reverse of the nitration of the aromatic ring with nitric acid; 27.9; 25.8; -18.9
Nc1cc(OCCl)n[nH]1 + hydrogen chloride, Cl ⇌ COc1cc(N)[nH]n1 + chlorine, ClCl: reverse of the chlorination of a saturated carbon; 29.6; 29.1; -21.3
COc1n[nH]c(N)c1[N+](=O)[O-] + water, O ⇌ COc1cc(N)[nH]n1 + nitric acid, O[N+](=O)[O-]: reverse of the nitration of the aromatic ring with nitric acid; 31.8; 29.8; -21.8
COc1n[nH]c(N)c1Cl + hydrogen chloride, Cl ⇌ COc1cc(N)[nH]n1 + chlorine, ClCl: reverse of the chlorination of the aromatic ring; 26.4; 26.0; -19.0
COc1[nH]nc(O)c1Cl + hydrogen chloride, Cl ⇌ COc1cc(O)n[nH]1 + chlorine, ClCl: reverse of the chlorination of the aromatic ring; 22.4; 22.1; -16.2
Oc1cc(OCCl)[nH]n1 + hydrogen chloride, Cl ⇌ COc1cc(O)n[nH]1 + chlorine, ClCl: reverse of the chlorination of a saturated carbon; 28.8; 28.1; -20.6
COc1[nH]nc(O)c1[N+](=O)[O-] + water, O ⇌ COc1cc(O)n[nH]1 + nitric acid, O[N+](=O)[O-]: reverse of the nitration of the aromatic ring with nitric acid; 27.2; 25.2; -18.5
CSc1[nH]nc(S)c1Cl + hydrogen chloride, Cl ⇌ CSc1cc(S)n[nH]1 + chlorine, ClCl: reverse of the chlorination of the aromatic ring; 27.5; 26.5; -19.4
CSc1[nH]nc(S)c1[N+](=O)[O-] + water, O ⇌ CSc1cc(S)n[nH]1 + nitric acid, O[N+](=O)[O-]: reverse of the nitration of the aromatic ring with nitric acid; 28.2; 25.2; -18.4
Sc1cc(SCCl)[nH]n1 + hydrogen chloride, Cl ⇌ CSc1cc(S)n[nH]1 + chlorine, ClCl: reverse of the chlorination of a saturated carbon; 27.9; 26.4; -19.4
CS(=O)c1cc(S)n[nH]1 + water, O ⇌ CSc1cc(S)n[nH]1 + hydrogen peroxide, OO: reverse of the oxidation of the sulfur atom with hydrogen peroxide; 49.9; 47.6; -34.9
ClCc1cc(Br)n[nH]1 + hydrogen chloride, Cl ⇌ Cc1cc(Br)n[nH]1 + chlorine, ClCl: reverse of the chlorination of a saturated carbon; 25.5; 24.4; -17.9
Cc1cc(Cl)n[nH]1 + hydrogen bromide, Br ⇌ Cc1cc(Br)n[nH]1 + hydrogen chloride, Cl: reverse of the exchange of bromine for chlorine; -0.9; -0.9; 0.6
Cc1[nH]nc(Br)c1[N+](=O)[O-] + water, O ⇌ Cc1cc(Br)n[nH]1 + nitric acid, O[N+](=O)[O-]: reverse of the nitration of the aromatic ring with nitric acid; 25.7; 23.7; -17.4
Cc1[nH]nc(Br)c1Cl + hydrogen chloride, Cl ⇌ Cc1cc(Br)n[nH]1 + chlorine, ClCl: reverse of the chlorination of the aromatic ring; 25.9; 25.5; -18.7
Cc1cc(CO)n[nH]1 ⇌ Cc1cc(C=O)n[nH]1 + hydrogen, [H][H]: reverse of the hydrogenation of the C=O bond; 14.8; 6.7; -4.9
Cc1cc(C(=O)O)n[nH]1 + water, O ⇌ Cc1cc(C=O)n[nH]1 + hydrogen peroxide, OO: reverse of the oxidation of the C(=O)-H group with hydrogen peroxide; 86.1; 84.7; -62.1
Cc1cc(C(O)O)n[nH]1 ⇌ Cc1cc(C=O)n[nH]1 + water, O: reverse of the hydration of the carbonyl group; 3.4; -7.6; 5.5
CN=Cc1cc(C)[nH]n1 + water, O ⇌ Cc1cc(C=O)n[nH]1 + methylamine, CN: reverse of the imine formation with methylamine; 5.5; 4.3; -3.1
Cc1[nH]nc(C=O)c1Cl + hydrogen chloride, Cl ⇌ Cc1cc(C=O)n[nH]1 + chlorine, ClCl: reverse of the chlorination of the aromatic ring; 24.5; 24.2; -17.7
Cc1cc(C=NO)n[nH]1 + water, O ⇌ Cc1cc(C=O)n[nH]1 + hydroxylamine, NO: reverse of the oxime formation; 12.5; 11.0; -8.1
Cc1cc(C(O)C#N)n[nH]1 ⇌ Cc1cc(C=O)n[nH]1 + hydrogen cyanide, C#N: reverse of the addition of hydrogen cyanide to the carbonyl group; 9.9; -0.8; 0.6
COC(O)c1cc(C)[nH]n1 ⇌ Cc1cc(C=O)n[nH]1 + methanol, CO: reverse of the addition of methanol to the carbonyl group; 8.5; -3.9; 2.9